Conformers of CC/C=C/OCc1ccc(F)cc1, computed (gas phase, atoms numbered as in the SMILES, hydrogens last, ±0.4 kJ/mol)

conformer: shape | relative energy (kJ/mol)
1: C1-C2-C3-C4 -118°; C3-C4-O5-C6 1°; C4-O5-C6-C7 -73°; O5-C6-C7-C8 -34° | 0.00
2: C1-C2-C3-C4 -118°; C3-C4-O5-C6 0°; C4-O5-C6-C7 179°; O5-C6-C7-C8 -80° | 0.59
3: C1-C2-C3-C4 -1°; C3-C4-O5-C6 2°; C4-O5-C6-C7 -74°; O5-C6-C7-C8 -34° | 2.96
4: C1-C2-C3-C4 -120°; C3-C4-O5-C6 -178°; C4-O5-C6-C7 67°; O5-C6-C7-C8 -142° | 6.11
5: C1-C2-C3-C4 121°; C3-C4-O5-C6 154°; C4-O5-C6-C7 -69°; O5-C6-C7-C8 127° | 6.31